Calculated geometry (gas phase, Å, at the energy minimum)

22
C10H10O2
H 0.8086 2.7901 -1.8116
C 1.6916 -0.2242 1.7075
H 2.4591 0.5313 1.7942
C -0.4172 -0.9183 0.7515
H 2.6314 -1.6169 3.0250
H -1.1032 -2.8563 1.3422
H -1.4508 1.5199 -0.1376
C 0.5931 0.0274 0.8874
H 0.8428 -3.3215 2.7965
C -0.3971 0.9383 -2.0059
H 0.4828 0.3540 -2.2299
C -0.1991 2.4188 -1.7126
H -1.2735 -0.7322 0.1217
O -2.7142 1.1098 -2.4480
C -1.6717 0.5118 -2.6072
O 0.5977 1.2418 0.2522
C -0.4692 1.5050 -0.5954
C -0.3161 -2.1229 1.4470
C 1.7775 -1.4262 2.3906
C 0.7734 -2.3847 2.2637
H -1.6436 -0.4132 -3.2062
H -1.0025 3.0682 -2.0252

Structure: O=C[C@H]1C[C@@H]1Oc1ccccc1

11
C4H4ClNS
C 0.1352 1.4021 0.1198
H 0.3708 2.2439 0.7479
H 0.2547 -1.3907 1.8295
S -0.3494 1.6440 -1.5076
Cl -0.2257 -2.4546 -0.5558
C -0.1783 -0.7371 -0.6650
N 0.6191 -0.4666 1.6579
C 0.1915 0.0749 0.4500
H 0.4803 0.1375 2.4501
H -0.8044 -0.4214 -2.7399
C -0.4938 -0.0321 -1.7868

Structure: Nc1cscc1Cl

14
C5H7FS
H -0.4781 -0.2453 -1.6637
C -0.6534 0.0568 1.1393
H 1.3021 -0.7771 0.8619
H 0.4472 3.2190 1.1429
H 1.1748 -0.9019 -1.7572
H -1.6628 -0.1536 1.4748
H 0.2484 -1.7135 1.9338
S -0.2197 -2.2266 -0.3084
C 0.2790 -1.1098 1.0278
C -0.3270 1.2764 0.7920
H -0.1546 -1.7120 -2.6059
F -0.1032 2.9537 -0.7925
C 0.0300 2.4878 0.4688
C 0.1173 -1.1541 -1.7135

Structure: CSCC=C=CF